Conformers, computed (gas phase, atoms numbered as in the SMILES, hydrogens last, ±0.1 kcal/mol):

**CC(=O)O/C=N\OC(=O)CC(N)=O**

conformer: shape | energy above the lowest (kcal/mol)
1: C1-C2-O4-C5 -179°; C2-O4-C5-N6 -179°; C5-N6-O7-C8 -177°; N6-O7-C8-O9 3°; O7-C8-C10-C11 -142°; hydrogen bond N12-H···O9 2.02 Å | 0.00
2: C1-C2-O4-C5 179°; C2-O4-C5-N6 178°; C5-N6-O7-C8 -178°; N6-O7-C8-O9 2°; O7-C8-C10-C11 -142°; hydrogen bond N12-H···O9 2.02 Å | 0.00
3: C1-C2-O4-C5 -180°; C2-O4-C5-N6 -178°; C5-N6-O7-C8 178°; N6-O7-C8-O9 179°; O7-C8-C10-C11 -177°; hydrogen bond N12-H···O9 1.94 Å | 0.86

**CC(=O)O/C=N/OC(=O)CC=O**

1: C1-C2-O4-C5 180°; C2-O4-C5-N6 -179°; C5-N6-O7-C8 -171°; N6-O7-C8-O9 4°; O7-C8-C10-C11 -138° | 0.00
2: C1-C2-O4-C5 180°; C2-O4-C5-N6 177°; C5-N6-O7-C8 171°; N6-O7-C8-O9 -3°; O7-C8-C10-C11 133° | 0.01
3: C1-C2-O4-C5 -180°; C2-O4-C5-N6 180°; C5-N6-O7-C8 169°; N6-O7-C8-O9 179°; O7-C8-C10-C11 -72° | 0.08
4: C1-C2-O4-C5 -179°; C2-O4-C5-N6 -179°; C5-N6-O7-C8 179°; N6-O7-C8-O9 0°; O7-C8-C10-C11 172° | 0.22
5: C1-C2-O4-C5 -180°; C2-O4-C5-N6 -177°; C5-N6-O7-C8 -179°; N6-O7-C8-O9 1°; O7-C8-C10-C11 -58° | 0.94

**CC(=O)O/C=N\OC(=O)CC=O**

1: C1-C2-O4-C5 -180°; C2-O4-C5-N6 -180°; C5-N6-O7-C8 -178°; N6-O7-C8-O9 2°; O7-C8-C10-C11 -136° | 0.00
2: C1-C2-O4-C5 178°; C2-O4-C5-N6 178°; C5-N6-O7-C8 -178°; N6-O7-C8-O9 1°; O7-C8-C10-C11 -132° | 0.00
3: C1-C2-O4-C5 179°; C2-O4-C5-N6 -180°; C5-N6-O7-C8 171°; N6-O7-C8-O9 179°; O7-C8-C10-C11 -72° | 0.08
4: C1-C2-O4-C5 180°; C2-O4-C5-N6 180°; C5-N6-O7-C8 179°; N6-O7-C8-O9 179°; O7-C8-C10-C11 179° | 0.15

**CC(=O)O/C=N/OC(=O)CCC#N**

1: C1-C2-O4-C5 180°; C2-O4-C5-N6 -179°; C5-N6-O7-C8 -180°; N6-O7-C8-O9 180°; O7-C8-C10-C11 180° | 0.00
2: C1-C2-O4-C5 -179°; C2-O4-C5-N6 -177°; C5-N6-O7-C8 -170°; N6-O7-C8-O9 4°; O7-C8-C10-C11 -175° | 0.22
3: C1-C2-O4-C5 180°; C2-O4-C5-N6 179°; C5-N6-O7-C8 -176°; N6-O7-C8-O9 2°; O7-C8-C10-C11 -179° | 0.70
4: C1-C2-O4-C5 -178°; C2-O4-C5-N6 -178°; C5-N6-O7-C8 169°; N6-O7-C8-O9 -4°; O7-C8-C10-C11 160° | 0.91
5: C1-C2-O4-C5 180°; C2-O4-C5-N6 -180°; C5-N6-O7-C8 -177°; N6-O7-C8-O9 -178°; O7-C8-C10-C11 174° | 1.01

**CC(=O)O/C=N/OC(=O)CCCl**

1: C1-C2-O4-C5 178°; C2-O4-C5-N6 176°; C5-N6-O7-C8 176°; N6-O7-C8-O9 179°; O7-C8-C10-C11 -179° | 0.00
2: C1-C2-O4-C5 -179°; C2-O4-C5-N6 -177°; C5-N6-O7-C8 -170°; N6-O7-C8-O9 4°; O7-C8-C10-C11 -175° | 0.09
3: C1-C2-O4-C5 -179°; C2-O4-C5-N6 -178°; C5-N6-O7-C8 174°; N6-O7-C8-O9 -3°; O7-C8-C10-C11 147° | 0.26
4: C1-C2-O4-C5 -179°; C2-O4-C5-N6 -179°; C5-N6-O7-C8 179°; N6-O7-C8-O9 176°; O7-C8-C10-C11 -170° | 0.84

**CC(=O)O/C=N\OC(=O)CCCl**

1: C1-C2-O4-C5 -180°; C2-O4-C5-N6 -180°; C5-N6-O7-C8 178°; N6-O7-C8-O9 179°; O7-C8-C10-C11 -179° | 0.00
2: C1-C2-O4-C5 -180°; C2-O4-C5-N6 -180°; C5-N6-O7-C8 180°; N6-O7-C8-O9 0°; O7-C8-C10-C11 180° | 0.10
3: C1-C2-O4-C5 -179°; C2-O4-C5-N6 178°; C5-N6-O7-C8 -167°; N6-O7-C8-O9 5°; O7-C8-C10-C11 -141° | 0.40
4: C1-C2-O4-C5 180°; C2-O4-C5-N6 -180°; C5-N6-O7-C8 178°; N6-O7-C8-O9 176°; O7-C8-C10-C11 -170° | 0.81